# Calculated conformers of O/N=C\ON(/C=N\O)c1ccccc1 (isolated molecules, atoms numbered as in the SMILES, hydrogens last, from a machine-learned potential, ±0.4 kJ/mol)

{"conformer": "1", "shape": "H15-O1-N2-C3 180°; N2-C3-O4-N5 -168°; C3-O4-N5-C6 -123°; O4-N5-C6-N7 59°; C6-N7-O8-H18 180°", "energy_above_the_lowest_kj_per_mol": 0.00}
{"conformer": "2", "shape": "H15-O1-N2-C3 180°; N2-C3-O4-N5 -179°; C3-O4-N5-C6 -106°; O4-N5-C6-N7 163°; C6-N7-O8-H18 -176°", "energy_above_the_lowest_kj_per_mol": 3.16}